## Calculated electron affinities of radicals (isolated molecules, 298.15 K, from a machine-learned potential, ±1.9 kJ/mol)

| radical | anion | electron affinity (kJ/mol) |
| --- | --- | --- |
| C=C[CH]C(=O)O | C=C[CH-]C(=O)O | 175.1 |
| C=CCC([O])=O | C=CCC(=O)[O-] | 336.6 |
| CSC=CC([O])C1CO1 | CSC=CC([O-])C1CO1 | 248.6 |
| CC(=O)[CH]CC(=N)O | CC(=O)[CH-]CC(=N)O | 259.0 |
| CC(=O)CCC(=N)[O] | CC(=O)CCC(=N)[O-] | 291.0 |
| O=C(F)[CH]Cl | O=C(F)[CH-]Cl | 227.7 |
| [CH2]C(=O)OC=CCN | [CH2-]C(=O)OC=CCN | 215.5 |
| CC(=O)OC=CC[NH] | CC(=O)OC=CC[NH-] | 103.4 |
| [O]C1NCCCC1Br | [O-]C1NCCCC1Br | 260.4 |
| OC1[N]CCCC1Br | OC1[N-]CCCC1Br | 168.4 |
| [O]CC(CO)CCl | [O-]CC(CO)CCl | 277.4 |